Bond lengths and angles, computed (isolated molecules, atoms numbered as in the SMILES, hydrogens last)

C#C[C@@H]1CN[C@@H]2C[C@H]12:

bond: length (Å)
C1#C2: 1.206
C2-C3: 1.460
C3-C4: 1.540
C4-N5: 1.465
N5-C6: 1.446
C6-C7: 1.510
C7-C8: 1.507
C8-C3: 1.520
C8-C6: 1.493

angle: value (degrees)
C1-C2-C3: 178.8
C2-C3-C4: 112.6
C2-C3-C8: 114.8
C4-C3-C8: 103.3
C3-C4-N5: 103.8
C4-N5-C6: 106.8
N5-C6-C7: 119.5
N5-C6-C8: 108.0
C7-C6-C8: 60.2
C6-C7-C8: 59.3
C7-C8-C3: 117.1
C7-C8-C6: 60.4
C3-C8-C6: 106.1

C#C[C@@H]1CN[C@H]2C[C@@H]12:

bond: length (Å)
C1#C2: 1.206
C2-C3: 1.459
C3-C4: 1.549
C4-N5: 1.463
N5-C6: 1.448
C6-C7: 1.503
C7-C8: 1.503
C8-C3: 1.530
C8-C6: 1.507

angle: value (degrees)
C1-C2-C3: 178.2
C2-C3-C4: 112.8
C2-C3-C8: 113.3
C4-C3-C8: 102.3
C3-C4-N5: 106.6
C4-N5-C6: 106.7
N5-C6-C7: 117.8
N5-C6-C8: 108.8
C7-C6-C8: 59.9
C6-C7-C8: 60.2
C7-C8-C3: 116.9
C7-C8-C6: 59.9
C3-C8-C6: 106.7

CC(C)(C)c1cccc(OCC2CC2)c1:

bond: length (Å)
C1-C2: 1.526
C2-C3: 1.533
C2-C4: 1.533
C2-C5: 1.525
C5:C6: 1.404
C6:C7: 1.383
C7:C8: 1.396
C8:C9: 1.388
C9-O10: 1.361
O10-C11: 1.420
C11-C12: 1.492
C12-C13: 1.499
C13-C14: 1.503
C9:C15: 1.399
C15:C5: 1.387
C14-C12: 1.502

angle: value (degrees)
C1-C2-C3: 108.3
C1-C2-C4: 108.3
C1-C2-C5: 112.3
C3-C2-C4: 109.3
C3-C2-C5: 109.3
C4-C2-C5: 109.3
C2-C5-C6: 119.6
C2-C5-C15: 122.3
C6-C5-C15: 118.1
C5-C6-C7: 120.6
C6-C7-C8: 121.2
C7-C8-C9: 118.4
C8-C9-O10: 124.5
C8-C9-C15: 120.4

CCc1ccc(NC(=O)CCl)cn1:

bond: length (Å)
C1-C2: 1.527
C2-C3: 1.501
C3:C4: 1.392
C4:C5: 1.389
C5:C6: 1.391
C6-N7: 1.405
N7-C8: 1.352
C8=O9: 1.216
C8-C10: 1.522
C10-Cl11: 1.782
C6:C12: 1.396
C12:N13: 1.326
N13:C3: 1.341

angle: value (degrees)
C1-C2-C3: 111.3
C2-C3-C4: 122.2
C2-C3-N13: 116.3
C4-C3-N13: 121.5
C3-C4-C5: 120.6
C4-C5-C6: 117.6
C5-C6-N7: 124.7
C5-C6-C12: 118.2
N7-C6-C12: 117.2
C6-N7-C8: 127.5
N7-C8-O9: 125.8
N7-C8-C10: 116.9
O9-C8-C10: 117.3
C8-C10-Cl11: 116.3

FC[C@@H]1CC[C@@H](Br)C1:

bond: length (Å)
F1-C2: 1.394
C2-C3: 1.508
C3-C4: 1.551
C4-C5: 1.533
C5-C6: 1.519
C6-Br7: 1.966
C6-C8: 1.517
C8-C3: 1.539

angle: value (degrees)
F1-C2-C3: 109.8
C2-C3-C4: 113.0
C2-C3-C8: 112.3
C4-C3-C8: 105.6
C3-C4-C5: 105.6
C4-C5-C6: 104.2
C5-C6-Br7: 109.9
C5-C6-C8: 103.3
Br7-C6-C8: 109.8
C6-C8-C3: 104.8

C#C/C=C/C=C/C=C\CF:

bond: length (Å)
C1#C2: 1.208
C2-C3: 1.420
C3=C4: 1.349
C4-C5: 1.441
C5=C6: 1.349
C6-C7: 1.448
C7=C8: 1.343
C8-C9: 1.488
C9-F10: 1.392

angle: value (degrees)
C1-C2-C3: 178.8
C2-C3-C4: 123.4
C3-C4-C5: 123.0
C4-C5-C6: 123.5
C5-C6-C7: 122.5
C6-C7-C8: 126.7
C7-C8-C9: 126.1
C8-C9-F10: 109.3